Conformers of C#CCCCCC(F)F, calculated (isolated molecules, atoms numbered as in the SMILES, hydrogens last, ±0.4 kJ/mol)

| conformer | shape | energy above the lowest (kJ/mol) |
| --- | --- | --- |
| 1 | C2-C3-C4-C5 63°; C3-C4-C5-C6 -179°; C4-C5-C6-C7 -180°; C5-C6-C7-F8 64° | 0.00 |
| 2 | C2-C3-C4-C5 -56°; C3-C4-C5-C6 -60°; C4-C5-C6-C7 -177°; C5-C6-C7-F8 63° | 0.70 |
| 3 | C2-C3-C4-C5 -180°; C3-C4-C5-C6 180°; C4-C5-C6-C7 180°; C5-C6-C7-F8 -59° | 1.74 |
| 4 | C2-C3-C4-C5 64°; C3-C4-C5-C6 -174°; C4-C5-C6-C7 -62°; C5-C6-C7-F8 -176° | 2.58 |
| 5 | C2-C3-C4-C5 -179°; C3-C4-C5-C6 176°; C4-C5-C6-C7 66°; C5-C6-C7-F8 60° | 3.65 |